Geometry, calculated (gas phase, Å, at the energy minimum)

46
C11H24N5O4PSi
H -4.50 -0.64 -0.76
C -1.36 -0.05 -0.96
H -1.23 -1.23 1.83
H -0.99 0.36 -1.90
H -1.95 -0.94 -1.16
O 0.39 -0.18 3.19
C 2.01 0.18 -1.92
H -2.46 3.37 -1.82
O -2.25 0.35 1.09
N -0.29 0.51 2.43
H 1.12 -1.89 0.33
H -5.55 0.48 -1.62
C -3.96 -0.26 -2.75
N -2.09 0.98 -0.23
H 2.78 0.88 -2.24
O 2.74 -0.81 1.24
C 3.56 -1.08 2.36
N 0.27 -1.75 -0.20
H 0.20 2.92 0.39
C -1.04 -0.26 1.36
H -3.95 2.92 -2.65
C 0.73 2.56 -0.49
C -3.06 2.53 -2.15
H -2.50 1.92 -2.85
O -0.36 1.72 2.45
H 1.62 3.18 -0.65
H -0.63 -3.46 -0.65
H 3.10 -0.65 3.26
H 2.72 -3.04 2.66
C 3.70 -2.58 2.50
C -0.24 -0.40 0.04
N -3.47 -0.54 -3.76
H 2.46 -0.80 -1.79
H 3.47 1.07 0.76
H 0.08 2.69 -1.36
Si 1.25 0.78 -0.32
H -0.49 -3.22 0.96
C -4.51 0.18 -1.48
C 2.53 0.59 1.05
H 4.33 -2.83 3.35
H 1.27 0.11 -2.72
H 2.21 1.06 1.98
P -3.62 1.62 -0.67
N -0.70 -2.76 0.08
H 4.54 -0.61 2.22
H 4.14 -3.01 1.60
SMILES: CCOC[Si](C)(C)[C@]1(NN)CN([P@@](C)CC#N)O[C@@H]1[N+](=O)[O-]

42
C14H24N2OSi
H 2.64 0.58 -2.29
H -2.96 -0.13 2.90
O -2.42 -0.78 1.02
C 0.02 1.07 -2.66
H 0.81 3.01 -2.15
H 0.35 0.17 -3.18
H 2.16 -2.71 -0.14
C -0.48 0.69 -1.28
H -1.40 0.12 -1.38
N 0.45 -0.12 -0.47
H 2.38 0.73 3.35
H -0.32 -2.52 -2.23
H -1.13 -3.57 -1.08
C -3.41 -0.60 2.01
C 2.40 1.58 -1.89
H 1.44 2.34 -3.65
C 2.37 0.99 2.30
H -4.93 -0.20 0.55
C 3.21 1.95 1.79
H -3.81 -1.57 2.32
H -5.29 0.42 2.17
Si -0.07 -1.69 0.10
H 3.89 2.49 2.43
C 1.16 2.09 -2.62
C -1.32 -1.56 1.50
C 3.18 2.18 0.41
C -4.50 0.27 1.44
H 3.24 2.22 -2.13
H 1.83 -2.34 1.55
C -0.93 -2.53 -1.33
H -1.89 -2.06 -1.56
H 3.86 2.88 -0.04
N 1.48 0.32 1.56
H -0.87 -1.09 2.37
H 1.08 -3.75 0.78
C 2.30 1.47 -0.40
C 1.42 0.58 0.25
C 1.39 -2.71 0.63
H -0.81 1.49 -3.22
H -4.10 1.24 1.16
H -1.68 -2.56 1.81
H -0.74 1.59 -0.71
SMILES: CCOC[Si](C)(C)N1CCCCc2cccnc21

42
C11H25BO3SSi
H 0.39 0.49 -3.58
H 0.71 -1.12 -2.92
H -4.75 -1.86 0.60
H 1.20 3.01 -1.98
C -3.79 -1.03 2.35
H 4.93 -0.55 0.67
H 3.92 -2.81 0.24
H -5.06 -0.15 0.86
H -4.62 -1.26 3.02
C 4.88 -0.95 -0.35
S -1.19 2.14 2.48
C -4.29 -0.92 0.91
H 5.78 -0.64 -0.88
H 2.00 2.84 -0.41
O 3.80 -0.34 -1.04
C -1.96 0.61 1.85
H -3.82 1.07 2.82
O -1.46 1.89 -1.70
C -3.09 0.25 2.80
H 2.04 -0.14 -3.53
H -1.20 -0.17 1.89
H -0.10 2.09 1.71
H 4.72 -2.86 -1.34
O -0.06 0.53 -0.42
H -3.52 -0.45 -1.05
H 2.21 -1.41 -0.21
H -3.09 -1.87 2.42
C 1.09 -0.10 -3.00
H 2.88 2.45 -1.89
H 2.70 0.04 0.68
H -2.34 2.28 -1.73
C 2.57 -0.38 -0.33
C 4.79 -2.46 -0.32
H 5.68 -2.88 0.15
C 1.91 2.40 -1.41
C -3.15 -0.55 -0.03
B -1.28 1.09 -0.60
H -2.71 0.13 3.82
Si 1.34 0.64 -1.32
C -2.45 0.75 0.41
H -2.41 -1.36 -0.04
H -3.20 1.56 0.40
SMILES: CCOC[Si](C)(C)OB(O)[C@H]1CCCC[C@@H]1S

36
C14H19NOSi
C 1.69 -0.29 2.94
C 1.11 -3.78 0.00
H -3.06 4.35 -0.37
H 0.35 -4.71 -1.77
H -1.95 3.44 -1.40
H 2.65 -0.80 2.87
H -1.45 0.41 1.47
Si 1.04 0.20 1.25
H -2.81 2.01 0.48
H -0.39 0.75 -1.14
H -1.32 4.60 -0.22
H 1.87 1.63 -0.58
C -2.02 2.76 0.64
C -0.05 -2.59 -1.74
C -0.45 -0.22 -1.63
H -0.62 1.55 2.54
O -0.76 2.14 0.56
H 3.21 0.87 0.29
C 2.23 1.34 0.41
C -2.09 3.85 -0.40
C 0.10 -1.37 -1.02
N -1.24 -1.48 -3.53
C 0.77 -1.36 0.24
H 1.51 -4.70 0.42
H 1.83 0.60 3.54
H -2.17 3.18 1.65
C -0.73 -2.56 -2.98
C 1.25 -2.57 0.72
C -1.09 -0.32 -2.84
H 1.76 -2.60 1.67
H -0.85 -3.49 -3.53
H 2.36 2.26 0.99
H 1.00 -0.95 3.47
C -0.60 1.11 1.53
H -1.51 0.55 -3.31
C 0.47 -3.79 -1.21
SMILES: CCOC[Si](C)(C)c1cccc2cnccc12

31
C10H16F2O2Si
C 1.62 1.73 -1.48
C -1.03 4.04 -0.93
C 0.99 0.94 -0.57
H -0.35 -1.88 -1.23
C 2.88 -1.38 -1.08
H 2.26 -1.70 2.15
O -1.03 -1.36 0.66
C -0.17 1.71 -0.17
H -2.05 -3.14 0.82
H -2.90 -1.51 2.51
H -0.93 1.41 0.53
O 0.96 2.91 -1.68
C 1.98 -0.70 1.80
H -0.50 4.99 -0.84
H -3.43 -0.44 1.20
Si 1.49 -0.75 0.00
H 3.18 -2.38 -0.78
H 0.23 -2.91 0.08
F -1.71 4.07 -2.11
C -0.01 -1.87 -0.19
H 2.51 1.60 -2.06
H 2.83 -0.04 1.95
F -1.94 3.95 0.06
H 2.58 -1.41 -2.13
H 1.15 -0.35 2.40
H -2.58 -2.07 -0.49
C -0.13 2.86 -0.87
C -3.25 -1.48 1.48
H -4.19 -2.02 1.42
H 3.76 -0.73 -1.00
C -2.23 -2.09 0.55
SMILES: CCOC[Si](C)(C)c1coc(C(F)F)c1

26
C6H14N4OSi
N 3.44 1.64 -2.05
H -1.90 -0.91 -1.65
H 1.00 0.22 1.34
O -0.75 -0.91 1.26
C -1.75 -2.16 3.00
H -1.24 0.04 -2.99
C -1.17 2.02 -0.36
C -0.45 -1.67 2.41
N 1.51 2.00 -2.76
Si -0.12 0.58 -0.86
N 2.77 2.25 -3.01
N 2.69 0.99 -1.18
H -0.66 2.65 0.36
H -2.39 -1.32 3.28
H 0.09 -1.05 3.13
H -1.56 -2.76 3.90
H -0.36 -1.36 -2.37
H 0.19 -2.51 2.14
C -0.98 -0.52 -2.09
H -2.10 1.67 0.10
H -1.43 2.64 -1.23
H 1.10 -1.23 0.35
C 0.43 -0.41 0.64
C 1.47 1.23 -1.64
H 4.45 1.67 -2.00
H -2.29 -2.78 2.28
SMILES: CCOC[Si](C)(C)c1nn[nH]n1